# Calculated proton affinities of CCOc1ccco1 (isolated molecules, 298.15 K, ±1.9 kJ/mol)

| ion formed | atom | proton affinity (kJ/mol) |
| --- | --- | --- |
| CC[OH+]c1ccco1 | O | 766.1 |